Calculated positions (Å), relaxed molecules. Atoms in no particular order

atom x y z
H1 1.208 1.840 2.247
H2 2.013 2.838 0.012
H3 1.224 0.235 -1.126
C4 0.988 2.737 -0.350
H5 2.046 0.305 0.430
H6 -0.359 2.628 2.060
O7 -2.236 -0.169 -1.634
H8 -0.708 1.457 -0.095
H9 0.592 -1.428 -2.317
H10 -0.270 0.877 2.291
C11 -0.903 -2.966 1.499
C12 0.210 1.731 1.817
N13 -1.164 -0.315 -2.195
H14 -1.341 -2.117 2.019
O15 -0.927 -2.746 0.088
H16 0.120 -3.100 1.845
C17 -0.370 -1.532 -1.830
H18 -1.489 -3.863 1.660
H19 -0.918 -2.378 -2.229
N20 0.381 -0.912 0.466
C21 0.304 1.547 0.309
C22 -0.252 -1.659 -0.329
H23 0.461 3.661 -0.119
O24 -0.693 0.435 -3.035
C25 1.063 0.267 -0.043
H26 1.018 2.625 -1.434

SMILES: CO/C(C[N+](=O)[O-])=N/CC(C)C


atom x y z
C1 2.730 1.058 -1.750
Cl2 -0.847 -2.409 3.393
O3 -0.111 -1.231 -2.150
H4 1.099 -0.378 -0.283
H5 3.363 1.715 -2.327
H6 -1.261 1.198 1.888
C7 -1.025 -0.798 1.221
H8 3.158 0.129 -1.401
N9 -0.429 -0.147 -1.689
C10 1.469 1.380 -1.482
H11 -0.604 -1.483 0.498
O12 -0.104 1.217 0.245
O13 -1.427 0.490 -1.958
C14 0.576 0.479 -0.703
H15 1.017 2.303 -1.822
H16 -2.302 -0.619 2.928
C17 -0.830 0.520 1.167
H18 -2.623 -2.040 1.920
C19 -1.849 -1.384 2.306

SMILES: C=C[C@@H](O/C=C/CCl)[N+](=O)[O-]


atom x y z
H1 -0.002 -1.542 4.219
C2 -0.773 -0.878 -2.723
H3 2.205 -0.493 2.315
C4 -0.776 2.055 0.336
H5 -0.301 -2.220 1.875
C6 -0.568 0.998 1.265
C7 -1.150 4.113 -1.321
C8 -0.918 -0.397 -1.429
C9 1.030 -1.623 -0.741
H10 0.283 0.186 3.739
C11 -0.179 -0.259 0.966
H12 -1.471 -0.615 -3.505
C13 1.529 -1.273 2.633
H14 -0.713 1.257 2.305
C15 0.353 -0.855 3.467
H16 -0.522 4.958 -1.045
C17 -0.948 2.998 -0.403
C18 -0.016 -0.751 -0.420
H19 1.983 -2.234 2.823
H20 -2.187 4.443 -1.306
H21 1.730 -1.920 0.026
C22 0.138 -1.244 2.035
H23 -1.747 0.253 -1.195
H24 -0.899 3.822 -2.339
C25 1.194 -2.105 -2.034
F26 0.434 -2.188 -4.253
H27 2.004 -2.771 -2.291
C28 0.288 -1.720 -3.002

SMILES: CC#C/C=C(\c1ccc(F)cc1)C1CC1


atom x y z
H1 1.065 1.963 -1.192
C2 -0.887 0.792 1.623
C3 0.771 0.444 -2.674
C4 0.806 0.926 -1.367
H5 -0.044 -2.781 -2.019
H6 0.986 1.092 -3.510
H7 -1.355 1.546 -0.054
H8 1.010 1.599 1.154
C9 0.190 -1.745 -1.827
N10 0.186 -0.939 4.437
C11 0.536 0.090 -0.286
H12 -2.372 0.515 3.089
H13 1.060 -0.038 1.799
C14 -0.500 -0.359 3.705
Cl15 0.416 -1.502 -4.506
O16 -1.736 1.478 0.828
C17 0.226 -1.249 -0.533
C18 -1.345 0.343 2.803
C19 0.518 0.623 1.125
H20 0.010 -1.909 0.298
C21 0.462 -0.889 -2.890

SMILES: N#C/C=C(/O)Cc1ccc(Cl)cc1